Dissociation curves of CSCN(C)C and dimethyl sulfide (CSC), S···S, computed (gas phase, molecules kept rigid in the shapes that they have in contact, zero with the same shapes far apart, ±0.4 kJ/mol)

| distance (Å) | interaction energy (kJ/mol) |
| --- | --- |
| 3.42 | -12.6 |
| 3.62 | -17.6 |
| 3.82 | -18.9 |
| 4.02 | -18.1 |
| 4.22 | -16.3 |
| 4.52 | -13.1 |
| 4.82 | -10.1 |
| 5.32 | -6.3 |
| 5.82 | -3.9 |
| 6.82 | -1.6 |
| 7.82 | -0.8 |
| 9.82 | -0.3 |